Reaction energies (computed, isolated molecules, 298.15 K, machine-learned potential, ±3 kJ/mol)

| reaction | type | ΔH (kJ/mol) | ΔG (kJ/mol) | log10 K |
| --- | --- | --- | --- | --- |
| CC(C)(C)CC(=O)NCC#N + water (O) ⇌ CC(C)(C)CC(=O)NCC(N)=O | addition of water to the C≡N bond | -96 | -46 | 8.0 |